Reaction enthalpies from bond strengths, calculated (isolated molecules, 298.15 K, bond dissociation enthalpies in kcal/mol, from a machine-learned potential, ±0.5 kcal/mol)

NC1CCC(F)CC1 + methane (C) -> fluoromethane (CF) + aminocyclohexane (NC1CCCCC1): ΔH 10.8 kcal/mol
  broken: F-C in NC1CCC(F)CC1 115.5, C-H in methane (C) 104.7
  formed: F-C in fluoromethane (CF) 110.3, C-H in aminocyclohexane (NC1CCCCC1) 99.1

CC#CCN(C=O)CCF + hydrogen chloride (Cl) -> chloromethane (CCl) + C#CCN(C=O)CCF: ΔH 12.2 kcal/mol
  broken: C-C in CC#CCN(C=O)CCF 126.3, Cl-H in hydrogen chloride (Cl) 103.0
  formed: C-Cl in chloromethane (CCl) 83.6, C-H in C#CCN(C=O)CCF 133.5

COC(=O)c1coc(C(=O)O)n1 + hydrogen sulfide (S) -> methanethiol (CS) + O=C(O)c1coc(C(=O)O)n1: ΔH -4.9 kcal/mol
  broken: C-O in COC(=O)c1coc(C(=O)O)n1 90.3, S-H in hydrogen sulfide (S) 90.9
  formed: C-S in methanethiol (CS) 74.4, O-H in O=C(O)c1coc(C(=O)O)n1 111.7

COC(=O)CC(=N)OCCCO + chlorine (ClCl) -> hydrogen chloride (Cl) + COC(=O)CC(=N)OC(Cl)CCO: ΔH -29.7 kcal/mol
  broken: H-C in COC(=O)CC(=N)OCCCO 98.6, Cl-Cl in chlorine (ClCl) 57.8
  formed: H-Cl in hydrogen chloride (Cl) 103.0, C-Cl in COC(=O)CC(=N)OC(Cl)CCO 83.1